Geometry (computed, isolated molecules, Å, at the energy minimum):

C[C@H](c1cccnc1)[C@H]1[C@H]2C[C@H](C(F)F)C[C@@H]2C[C@H]2NCC[C@H]12, C19H26F2N2

49
C[C@H](c1cccnc1)[C@H]1[C@H]2C[C@H](C(F)F)C[C@@H]2C[C@H]2NCC[C@H]12 C19H26F2N2
H 1.583 2.188 -2.002
C 0.507 -1.988 -0.405
H 2.504 2.128 0.950
H -0.323 0.647 -1.914
H -5.083 3.247 -0.135
H 0.858 3.210 -0.755
H -2.446 1.262 -2.572
H 0.394 1.149 0.986
H 2.583 -2.418 -0.912
C 1.983 0.333 -0.185
H -0.355 -3.956 -0.864
H 3.288 2.041 -0.618
H -0.035 -1.045 1.422
H -3.354 3.553 1.621
H 4.119 0.813 1.963
H -0.084 -3.637 0.840
N 3.955 -0.690 0.457
H 4.469 -1.331 1.048
C -0.399 -3.182 -0.100
H 5.118 1.071 0.526
C -1.838 2.528 0.483
H -3.500 -2.653 1.442
C -4.080 2.866 -0.277
H -1.070 2.653 1.234
C 2.516 -0.883 0.565
C 0.641 2.517 -1.569
H 2.129 0.117 -1.249
F -1.773 -2.690 2.419
C 4.155 0.702 0.872
C -2.494 -3.054 1.317
C 0.480 0.550 0.074
H -2.471 -2.912 -0.760
H 2.097 -2.999 0.677
H -2.320 -0.549 0.721
C -1.567 1.863 -0.709
C -0.165 -0.835 0.356
C -2.615 1.766 -1.625
H 0.089 3.062 -2.333
C 1.986 -2.174 -0.032
C 2.965 1.447 0.233
C -1.644 -1.060 0.035
H 2.189 -0.805 1.617
C -3.113 3.034 0.704
F -2.581 -4.413 1.345
C -0.196 1.334 -1.069
N -3.845 2.243 -1.435
H 0.433 -1.756 -1.474
H -1.870 -0.699 -0.967
C -1.819 -2.594 0.054

Rotational constants (GHz): 0.259, 0.237, 0.140

C[C@H](c1cccnc1)[C@H]1[C@H]2C[C@@H](C(F)F)C[C@H]2C[C@H]2NCC[C@@H]12, C19H26F2N2

49
C[C@H](c1cccnc1)[C@H]1[C@H]2C[C@@H](C(F)F)C[C@H]2C[C@H]2NCC[C@@H]12 C19H26F2N2
N 3.924 -0.397 0.064
H 4.358 -1.277 -0.185
C 2.240 1.191 -0.737
C -0.187 0.513 -0.633
H 0.516 -3.389 0.988
H -2.912 -0.761 1.876
C -0.463 -3.212 0.545
H 1.149 3.504 -1.161
H 1.391 -0.186 1.967
C -0.221 3.856 0.993
C -3.949 -1.689 -1.645
C 0.865 1.348 -1.376
C -2.624 -1.877 -1.284
H -0.469 -3.658 -0.451
H 4.163 -1.136 2.021
C 1.669 -1.157 0.019
H -0.239 3.064 -2.138
C 0.212 -0.954 -0.425
H -4.299 -1.941 -2.636
H 2.857 -0.605 -1.731
C 0.335 2.786 -1.256
C -0.786 -1.718 0.468
H 0.152 -1.410 -1.422
H 2.221 1.589 0.281
H 0.929 1.038 -2.423
H 2.980 1.782 -1.279
H -1.093 0.510 -1.249
C -0.512 1.381 0.587
C -3.185 -1.029 0.861
H -1.918 -2.282 -1.998
H -0.848 3.849 1.884
F 1.073 3.713 1.405
F -0.313 5.093 0.430
H 1.942 -2.187 -0.228
C -2.211 -1.534 0.002
C 2.686 -0.261 -0.708
H 1.902 -1.855 2.079
H -5.871 -1.006 -0.955
C -4.831 -1.167 -0.705
H -0.720 -1.302 1.478
C 3.501 -0.468 1.475
C 2.024 -0.939 1.502
H -1.444 1.094 1.074
H 3.593 0.519 1.928
H 0.283 1.335 1.330
C -0.584 2.796 -0.009
H -1.612 3.007 -0.308
H -1.207 -3.730 1.148
N -4.467 -0.841 0.536

Rotational constants (GHz): 0.314, 0.211, 0.147

C[C@H](c1cccnc1)[C@H]1C[C@H](N(C)C)c2[nH]ncc21, C15H20N4

39
C[C@H](c1cccnc1)[C@H]1C[C@H](N(C)C)c2[nH]ncc21 C15H20N4
C -0.363 1.776 0.692
C 1.575 0.392 1.571
H 1.443 0.968 2.491
C -1.129 2.604 1.540
H 3.607 1.090 1.410
H -0.972 -1.856 -2.700
H 1.740 2.085 0.272
H -1.540 2.251 -2.344
N -1.253 -1.918 2.541
C 0.336 -3.203 1.291
H -0.874 -0.890 -0.649
C 1.022 1.274 0.420
N -2.504 1.532 0.310
H -1.391 -0.903 -4.129
C -1.219 1.454 -3.014
H 1.067 1.145 -1.745
H 2.106 -2.184 0.640
C -0.862 -3.064 1.977
H 1.441 -0.391 -0.982
C -0.830 -0.897 -3.196
C 1.165 -2.095 1.165
C 0.775 -0.880 1.722
H 0.236 -0.786 -3.442
N -1.326 0.169 -2.346
H -0.819 3.301 2.301
H -1.874 1.450 -3.884
H 0.616 -4.158 0.870
C -1.284 1.117 -0.071
H -0.781 0.050 2.879
H -1.534 -3.905 2.089
H 3.278 -0.319 0.416
C 0.807 0.492 -0.912
H -3.401 1.261 -0.045
C 3.067 0.145 1.380
C -0.713 0.125 -1.024
C -0.443 -0.867 2.410
H 3.465 -0.503 2.160
N -2.432 2.457 1.295
H -0.203 1.684 -3.361

Rotational constants (GHz): 0.487, 0.341, 0.308

C[C@H](c1cccnc1)[C@H]1C[C@@H](N(C)C)c2[nH]ncc21, C15H20N4

39
C[C@H](c1cccnc1)[C@H]1C[C@@H](N(C)C)c2[nH]ncc21 C15H20N4
H 3.633 -0.205 -1.511
N 1.336 -2.341 -1.800
H -2.414 3.119 -2.248
N -1.456 -2.177 -0.226
H 2.394 1.697 0.627
C 1.426 1.357 1.008
C 0.941 -1.811 -0.628
H 1.572 1.648 -1.707
C -0.132 -2.063 0.372
C 0.373 1.888 0.062
H -2.148 -3.445 1.281
H -0.688 -0.163 1.285
H 1.200 2.959 2.461
H -3.404 -2.721 0.270
C 1.482 -0.190 1.015
C 2.761 -0.818 -1.355
C -0.882 2.315 0.498
H 0.899 -3.060 -2.344
H 0.391 1.461 2.919
H 2.233 -0.460 1.763
H -0.228 2.449 -3.228
C 1.277 1.873 2.435
C -1.608 2.771 -1.614
H 0.127 -1.238 2.404
N 2.451 -1.736 -2.272
H -1.121 2.316 1.553
C -1.875 -0.999 -0.971
C 0.128 -0.882 1.375
C -2.453 -2.535 0.766
N -1.861 2.745 -0.305
H 2.141 1.575 3.028
H -1.099 -0.704 -1.675
C -0.388 2.393 -2.161
H -2.104 -0.135 -0.333
H 0.045 -3.015 0.881
H -2.775 -1.246 -1.533
H -2.611 -1.746 1.517
C 0.613 1.949 -1.310
C 1.824 -0.824 -0.300

Rotational constants (GHz): 0.478, 0.353, 0.316